Distorted molecules, calculated positions (Å), relaxed positions (Å), forces (eV/Å, ±0.009) and work on the way back, half of force times distance (eV). Atoms in the order of the SMILES, hydrogens last

## O=C(O)C(O)(O)Cc1cccs1

20
positions, relaxed positions, forces, work
O 1.238 -1.486 -1.774 1.255 -1.483 -1.763 0.449 0.176 -0.119 0.003
C 0.350 -1.581 -0.973 0.357 -1.580 -0.964 -0.563 -0.313 -0.027 -0.002
O -0.913 -1.855 -1.313 -0.915 -1.798 -1.288 -0.115 0.184 1.260 0.021
C 0.559 -1.496 0.552 0.583 -1.501 0.554 1.063 -0.400 -0.226 0.014
O 0.291 -2.773 1.107 0.301 -2.759 1.116 0.318 0.082 -0.040 0.002
O 1.911 -1.176 0.756 1.912 -1.158 0.769 -1.197 -0.125 1.894 0.011
C -0.336 -0.478 1.227 -0.349 -0.496 1.218 -0.573 -0.469 -0.368 0.010
C -0.349 0.856 0.550 -0.315 0.855 0.581 0.728 0.116 0.755 0.024
C -1.339 1.433 -0.194 -1.287 1.427 -0.194 2.633 0.767 0.564 0.066
C -0.932 2.720 -0.643 -0.946 2.730 -0.649 -2.165 0.871 -1.355 0.024
C 0.263 3.147 -0.237 0.284 3.122 -0.207 1.479 -1.264 1.494 0.054
S 1.040 1.918 0.775 1.030 1.916 0.749 -1.269 0.194 -0.971 0.019
H -0.972 -1.901 -2.257 -0.956 -1.853 -2.252 0.106 -0.047 -0.925 -0.003
H 1.126 -3.277 1.100 1.119 -3.262 1.082 -0.515 0.497 -0.068 0.006
H 2.333 -1.118 -0.070 2.340 -1.127 -0.099 0.805 0.093 -1.827 0.029
H -1.337 -0.917 1.202 -1.363 -0.889 1.173 0.013 0.211 0.144 0.001
H 0.002 -0.428 2.257 -0.046 -0.459 2.264 -0.022 0.083 0.131 0.000
H -2.230 0.966 -0.418 -2.217 0.925 -0.422 -1.716 -0.829 -0.438 0.007
H -1.583 3.350 -1.275 -1.581 3.342 -1.270 0.438 -0.431 0.408 0.003
H 0.790 4.053 -0.389 0.792 4.053 -0.398 0.105 0.602 -0.286 0.001

Sum of the work: 0.288 eV. Energy above the relaxed shape: 0.283 eV

## CC(=O)[C@@H](O)/C=C\c1ccc(F)cc1

25
positions, relaxed positions, forces, work
C 1.824 -2.418 1.632 1.871 -2.376 1.592 3.174 0.884 -1.497 0.123
C 0.576 -2.809 1.032 0.545 -2.775 1.017 -1.210 3.277 -0.994 0.082
O 0.181 -3.912 0.961 0.161 -3.924 0.977 -1.057 -3.224 -0.146 0.029
C -0.331 -1.658 0.448 -0.344 -1.674 0.456 0.685 -1.020 1.282 0.009
O -1.516 -2.210 -0.041 -1.546 -2.227 -0.020 -0.319 -1.583 0.446 0.023
C -0.535 -0.639 1.555 -0.607 -0.618 1.493 -1.399 1.653 -0.871 0.095
C -0.727 0.691 1.284 -0.638 0.699 1.257 1.782 0.007 1.059 0.065
C -0.462 1.334 -0.027 -0.473 1.365 -0.045 -1.234 0.339 -0.568 0.017
C -1.111 0.851 -1.178 -1.035 0.849 -1.218 1.391 1.297 -2.203 0.096
C -0.945 1.494 -2.479 -0.868 1.501 -2.433 2.749 2.768 8.165 0.303
C -0.203 2.684 -2.473 -0.140 2.676 -2.462 1.023 -0.136 1.277 0.040
F -0.003 3.278 -3.636 0.026 3.308 -3.635 -0.020 0.546 -1.047 0.007
C 0.484 3.259 -1.346 0.410 3.232 -1.322 -3.476 -4.153 0.561 0.191
C 0.238 2.548 -0.126 0.230 2.571 -0.114 1.499 1.745 0.034 0.014
H 2.478 -3.270 1.755 2.510 -3.249 1.687 0.042 -0.329 -0.019 -0.002
H 1.714 -1.984 2.581 1.713 -1.937 2.578 -0.400 0.789 1.230 0.017
H 2.399 -1.665 0.973 2.347 -1.615 0.975 -1.069 -0.982 0.998 0.004
H 0.190 -1.261 -0.406 0.214 -1.224 -0.374 0.538 0.634 -0.108 0.016
H -1.439 -3.196 0.137 -1.455 -3.184 0.104 -0.110 1.430 -0.248 0.014
H -0.807 -0.941 2.568 -0.802 -0.969 2.500 0.361 -0.353 -0.277 0.015
H -0.783 1.418 2.148 -0.799 1.358 2.104 -0.304 -1.013 -0.962 0.054
H -1.611 -0.082 -1.177 -1.627 -0.055 -1.176 -0.652 -0.641 0.259 -0.003
H -1.230 1.112 -3.309 -1.302 1.116 -3.344 -2.198 -2.440 -5.251 0.166
H 0.928 4.194 -1.335 0.961 4.158 -1.388 0.935 1.426 -0.312 -0.002
H 0.715 3.039 0.773 0.649 2.994 0.789 -0.732 -0.918 -0.807 0.038

Sum of the work: 1.412 eV. Energy above the relaxed shape: 1.400 eV

## CCCOC(=O)CSC

21
positions, relaxed positions, forces, work
C -1.875 1.068 -1.277 -1.893 1.128 -1.256 -0.428 3.664 1.796 0.133
C -0.502 1.009 -1.792 -0.485 0.968 -1.812 2.020 -2.759 -1.618 0.090
C 0.567 1.715 -0.990 0.552 1.722 -1.007 -0.742 0.375 -0.224 0.009
O 0.542 1.335 0.372 0.554 1.296 0.371 0.946 -1.682 0.425 0.038
C 1.229 0.145 0.605 1.201 0.153 0.624 -2.498 2.101 2.849 0.070
O 1.862 -0.462 -0.164 1.842 -0.466 -0.190 1.543 -1.142 -2.276 0.016
C 0.981 -0.313 2.033 0.985 -0.298 2.041 -0.221 1.780 0.602 0.015
S -0.503 -1.325 2.133 -0.503 -1.324 2.129 -0.063 0.157 -0.020 0.000
C 0.071 -2.752 1.214 0.083 -2.774 1.236 0.420 -0.932 1.424 0.028
H -2.602 0.575 -1.827 -2.616 0.589 -1.867 -1.067 -1.061 -1.219 0.024
H -1.951 0.761 -0.245 -1.955 0.740 -0.240 0.131 -0.347 0.250 0.004
H -2.181 2.171 -1.245 -2.188 2.179 -1.237 0.118 -1.274 -0.087 -0.006
H -0.205 -0.097 -1.833 -0.206 -0.085 -1.850 -0.201 1.282 -0.040 0.008
H -0.423 1.336 -2.855 -0.437 1.344 -2.836 -0.122 -0.006 0.713 0.008
H 0.332 2.756 -0.975 0.314 2.781 -0.956 -0.036 0.898 0.043 0.012
H 1.565 1.590 -1.373 1.550 1.586 -1.418 0.218 -0.227 -0.376 0.007
H 0.812 0.592 2.710 0.809 0.551 2.696 0.174 -1.274 -0.945 0.032
H 1.851 -0.854 2.371 1.846 -0.869 2.378 0.176 -0.260 0.149 0.002
H -0.734 -3.486 1.242 -0.744 -3.479 1.220 -0.019 0.170 -0.219 0.003
H 0.926 -3.219 1.754 0.928 -3.225 1.752 -0.454 0.385 -0.451 -0.001
H 0.359 -2.509 0.219 0.367 -2.520 0.219 0.107 0.153 -0.777 0.000

Sum of the work: 0.494 eV. Energy above the relaxed shape: 0.501 eV

## CC(=O)CN(C)/C=C/[N+](=O)[O-]

21
positions, relaxed positions, forces, work
C -2.606 -2.104 -0.232 -2.562 -2.159 -0.253 3.369 -1.479 -2.076 0.137
C -1.474 -1.214 0.235 -1.478 -1.225 0.212 -1.849 -0.388 -0.428 0.011
O -1.503 -0.720 1.330 -1.482 -0.694 1.297 0.747 0.464 0.405 0.007
C -0.390 -1.002 -0.786 -0.337 -0.987 -0.775 3.070 -0.597 0.858 0.082
N 0.767 -0.246 -0.272 0.721 -0.167 -0.252 -2.111 4.229 -1.316 0.202
C 1.556 -0.711 0.791 1.557 -0.721 0.792 -0.476 -0.975 2.672 0.006
C 0.611 1.177 -0.388 0.629 1.175 -0.377 1.774 -0.864 1.138 0.023
C 1.403 2.094 0.317 1.350 2.082 0.311 -3.940 -2.083 -2.952 0.126
N 1.156 3.436 0.047 1.184 3.469 0.000 -0.917 1.559 -3.850 0.103
O 0.384 3.798 -0.919 0.405 3.802 -0.890 0.690 -1.220 1.936 0.033
O 1.863 4.247 0.582 1.848 4.259 0.666 0.786 0.950 1.564 0.065
H -2.081 -3.124 -0.352 -2.171 -3.176 -0.293 -1.108 1.127 0.385 0.032
H -3.416 -2.136 0.411 -3.399 -2.123 0.436 -1.415 -0.032 1.129 0.002
H -2.837 -1.850 -1.270 -2.892 -1.899 -1.258 -0.401 0.092 0.193 0.010
H 0.090 -1.958 -1.105 0.061 -1.955 -1.088 -0.942 0.238 0.180 0.016
H -0.668 -0.491 -1.681 -0.753 -0.516 -1.668 -0.794 0.183 -0.479 0.028
H 1.140 -0.480 1.897 1.167 -0.484 1.783 0.884 -0.235 -2.461 0.153
H 2.571 -0.361 0.660 2.567 -0.325 0.695 0.231 0.244 0.259 0.008
H 1.577 -1.795 0.689 1.599 -1.802 0.676 0.165 -0.125 0.260 0.001
H -0.085 1.600 -1.137 -0.067 1.545 -1.117 0.448 -0.550 0.558 0.025
H 2.033 1.923 1.089 2.054 1.902 1.103 1.787 -0.541 2.024 0.039

Sum of the work: 1.108 eV. Energy above the relaxed shape: 1.141 eV

## O=C(CC1CCC1)CC(F)(F)F

23
positions, relaxed positions, forces, work
O 1.373 1.694 -0.005 1.373 1.694 -0.005 0.004 -0.006 0.044 0.000
C 0.568 1.144 0.708 0.568 1.144 0.708 -0.110 -0.012 -0.103 0.000
C -0.402 0.109 0.191 -0.402 0.109 0.191 0.035 -0.002 0.022 0.000
C -0.103 -0.321 -1.224 -0.103 -0.321 -1.224 0.005 -0.012 -0.040 0.000
C -0.901 -1.505 -1.813 -0.901 -1.505 -1.813 -0.034 -0.004 0.003 0.000
C 0.391 -1.957 -2.527 0.391 -1.957 -2.527 0.016 0.035 0.009 0.000
C 1.190 -1.117 -1.505 1.190 -1.117 -1.505 -0.013 -0.015 0.000 0.000
C 0.558 1.470 2.198 0.558 1.470 2.198 0.008 0.179 0.491 0.000
C -0.796 1.802 2.769 -0.796 1.802 2.769 -0.177 0.793 1.867 0.000
F -1.600 0.734 2.842 -1.600 0.734 2.842 0.310 0.512 0.318 0.000
F -1.430 2.722 2.031 -1.430 2.722 2.031 0.249 -0.192 0.609 0.000
F -0.671 2.341 4.130 -0.682 2.292 4.007 -0.318 -1.282 -3.224 0.231
H -1.409 0.528 0.271 -1.409 0.528 0.271 -0.014 0.005 0.002 0.000
H -0.387 -0.749 0.870 -0.387 -0.749 0.870 0.001 -0.004 0.001 0.000
H -0.151 0.537 -1.894 -0.151 0.537 -1.894 0.001 0.007 0.005 0.000
H -1.779 -1.283 -2.417 -1.779 -1.283 -2.417 0.022 -0.001 0.012 0.000
H -1.178 -2.210 -1.027 -1.178 -2.210 -1.027 -0.001 0.004 -0.005 0.000
H 0.595 -3.022 -2.585 0.595 -3.022 -2.585 -0.001 -0.015 0.005 0.000
H 0.459 -1.526 -3.524 0.459 -1.526 -3.524 -0.001 0.000 -0.008 0.000
H 1.468 -1.718 -0.637 1.468 -1.718 -0.637 0.002 -0.002 -0.004 0.000
H 2.059 -0.564 -1.850 2.059 -0.564 -1.850 0.002 0.000 0.005 0.000
H 1.211 2.322 2.360 1.211 2.322 2.360 0.009 -0.003 -0.005 0.000
H 0.943 0.616 2.757 0.943 0.616 2.757 0.006 0.016 -0.003 0.000

Sum of the work: 0.231 eV. Energy above the relaxed shape: 0.266 eV